Bonds broken and formed (computed, gas phase, 298.15 K, bond dissociation enthalpies in kcal/mol, machine-learned potential, ±0.5 kcal/mol)

NC(O)C=CC(F)(F)F + hydrogen peroxide (OO) -> OC(F)(F)F + NC(O)C=CO: ΔH -68.1 kcal/mol
  broken: C-C in NC(O)C=CC(F)(F)F 110.1, O-O in hydrogen peroxide (OO) 50.1
  formed: C-O in OC(F)(F)F 114.6, C-O in NC(O)C=CO 113.7